## Enthalpies of homolysis, computed (gas phase, 298.15 K, some bonds left out, machine-learned potential, ±0.5 kcal/mol)

### O=Cc1cnn[nH]1

{"bond": "C-H", "radicals_formed": "O=[C]c1cnn[nH]1 + hydrogen atom, [H]", "enthalpy_of_homolysis_kcal_per_mol": 92.6}
{"bond": "C-C", "radicals_formed": "formyl radical, [CH]=O + [c]1cnn[nH]1", "enthalpy_of_homolysis_kcal_per_mol": 106.6}
{"bond": "N-H", "radicals_formed": "O=CC1=CN=N[N]1 + hydrogen atom, [H]", "enthalpy_of_homolysis_kcal_per_mol": 110.2}
{"bond": "C-H", "radicals_formed": "O=Cc1[c]nn[nH]1 + hydrogen atom, [H]", "enthalpy_of_homolysis_kcal_per_mol": 119.8}

### O=Cc1cnnnc1

{"bond": "C-H", "radicals_formed": "O=[C]c1cnnnc1 + hydrogen atom, [H]", "enthalpy_of_homolysis_kcal_per_mol": 91.7}
{"bond": "C-C", "radicals_formed": "formyl radical, [CH]=O + [c]1cnnnc1", "enthalpy_of_homolysis_kcal_per_mol": 93.3}
{"bond": "C-H", "radicals_formed": "O=Cc1[c]nnnc1 + hydrogen atom, [H]", "enthalpy_of_homolysis_kcal_per_mol": 107.5}

### O=Cc1cnnnc1S

{"bond": "S-H", "radicals_formed": "O=Cc1cnnnc1[S] + hydrogen atom, [H]", "enthalpy_of_homolysis_kcal_per_mol": 86.6}
{"bond": "C-S", "radicals_formed": "O=Cc1[c]nnnc1 + sulfanyl radical, [SH]", "enthalpy_of_homolysis_kcal_per_mol": 86.6}
{"bond": "C-H", "radicals_formed": "O=[C]c1cnnnc1S + hydrogen atom, [H]", "enthalpy_of_homolysis_kcal_per_mol": 91.9}
{"bond": "C-C", "radicals_formed": "formyl radical, [CH]=O + Sc1[c]cnnn1", "enthalpy_of_homolysis_kcal_per_mol": 94.6}
{"bond": "C-H", "radicals_formed": "O=Cc1[c]nnnc1S + hydrogen atom, [H]", "enthalpy_of_homolysis_kcal_per_mol": 107.6}

### O=Cc1cnsc1

{"bond": "C-H", "radicals_formed": "O=[C]c1cnsc1 + hydrogen atom, [H]", "enthalpy_of_homolysis_kcal_per_mol": 90.6}
{"bond": "C-C", "radicals_formed": "formyl radical, [CH]=O + [c]1cnsc1", "enthalpy_of_homolysis_kcal_per_mol": 101.2}
{"bond": "C-H", "radicals_formed": "O=Cc1[c]nsc1 + hydrogen atom, [H]", "enthalpy_of_homolysis_kcal_per_mol": 111.2}
{"bond": "C-H", "radicals_formed": "O=Cc1[c]snc1 + hydrogen atom, [H]", "enthalpy_of_homolysis_kcal_per_mol": 117.5}

### O=Cc1cnsn1

{"bond": "C-H", "radicals_formed": "O=[C]c1cnsn1 + hydrogen atom, [H]", "enthalpy_of_homolysis_kcal_per_mol": 93.0}
{"bond": "C-C", "radicals_formed": "formyl radical, [CH]=O + [c]1cnsn1", "enthalpy_of_homolysis_kcal_per_mol": 97.6}
{"bond": "C-H", "radicals_formed": "O=Cc1[c]nsn1 + hydrogen atom, [H]", "enthalpy_of_homolysis_kcal_per_mol": 114.7}

### O=Cc1nc(C(Br)(C=NO)NCCO)n[nH]1

{"bond": "C-Br", "radicals_formed": "O=Cc1nc([C](C=NO)NCCO)n[nH]1 + bromine atom, [Br]", "enthalpy_of_homolysis_kcal_per_mol": 45.6}
{"bond": "N-O", "radicals_formed": "[N]=CC(Br)(NCCO)c1n[nH]c(C=O)n1 + hydroxyl radical, [OH]", "enthalpy_of_homolysis_kcal_per_mol": 63.9}
{"bond": "C-N", "radicals_formed": "O=Cc1nc([C](Br)C=NO)n[nH]1 + [NH]CCO", "enthalpy_of_homolysis_kcal_per_mol": 77.0}
{"bond": "C-C", "radicals_formed": "O=Cc1nc([C](Br)NCCO)n[nH]1 + [CH]=NO", "enthalpy_of_homolysis_kcal_per_mol": 82.7}
{"bond": "O-H", "radicals_formed": "[O]N=CC(Br)(NCCO)c1n[nH]c(C=O)n1 + hydrogen atom, [H]", "enthalpy_of_homolysis_kcal_per_mol": 84.9}
{"bond": "C-N", "radicals_formed": "[NH]C(Br)(C=NO)c1n[nH]c(C=O)n1 + [CH2]CO", "enthalpy_of_homolysis_kcal_per_mol": 90.3}
{"bond": "C-H", "radicals_formed": "O=Cc1nc(C(Br)(C=NO)NC[CH]O)n[nH]1 + hydrogen atom, [H]", "enthalpy_of_homolysis_kcal_per_mol": 92.9}
{"bond": "C-C", "radicals_formed": "O=Cc1n[c]n[nH]1 + OCCN[C](Br)C=NO", "enthalpy_of_homolysis_kcal_per_mol": 93.1}
{"bond": "C-H", "radicals_formed": "O=[C]c1nc(C(Br)(C=NO)NCCO)n[nH]1 + hydrogen atom, [H]", "enthalpy_of_homolysis_kcal_per_mol": 94.6}
{"bond": "C-O", "radicals_formed": "[CH2]CNC(Br)(C=NO)c1n[nH]c(C=O)n1 + hydroxyl radical, [OH]", "enthalpy_of_homolysis_kcal_per_mol": 95.8}
{"bond": "N-H", "radicals_formed": "O=Cc1nc(C(Br)(C=NO)[N]CCO)n[nH]1 + hydrogen atom, [H]", "enthalpy_of_homolysis_kcal_per_mol": 103.7}
{"bond": "C-C", "radicals_formed": "formyl radical, [CH]=O + OCCNC(Br)(C=NO)c1n[c][nH]n1", "enthalpy_of_homolysis_kcal_per_mol": 103.8}
{"bond": "O-H", "radicals_formed": "[O]CCNC(Br)(C=NO)c1n[nH]c(C=O)n1 + hydrogen atom, [H]", "enthalpy_of_homolysis_kcal_per_mol": 106.5}
{"bond": "C-H", "radicals_formed": "O=Cc1nc(C(Br)([C]=NO)NCCO)n[nH]1 + hydrogen atom, [H]", "enthalpy_of_homolysis_kcal_per_mol": 106.8}

### O=Cc1nc(C(F)F)c2c(C=O)nc(O)cc2n1

{"bond": "C-H", "radicals_formed": "O=[C]c1nc(O)cc2nc(C=O)nc(C(F)F)c12 + hydrogen atom, [H]", "enthalpy_of_homolysis_kcal_per_mol": 84.3}
{"bond": "C-C", "radicals_formed": "O=Cc1nc(C(F)F)c2[c]nc(O)cc2n1 + formyl radical, [CH]=O", "enthalpy_of_homolysis_kcal_per_mol": 85.7}
{"bond": "C-H", "radicals_formed": "O=[C]c1nc(C(F)F)c2c(C=O)nc(O)cc2n1 + hydrogen atom, [H]", "enthalpy_of_homolysis_kcal_per_mol": 90.8}
{"bond": "C-C", "radicals_formed": "formyl radical, [CH]=O + O=Cc1nc(O)cc2n[c]nc(C(F)F)c12", "enthalpy_of_homolysis_kcal_per_mol": 91.0}
{"bond": "C-C", "radicals_formed": "O=Cc1n[c]c2c(C=O)nc(O)cc2n1 + F[CH]F", "enthalpy_of_homolysis_kcal_per_mol": 92.6}
{"bond": "C-H", "radicals_formed": "O=Cc1nc([C](F)F)c2c(C=O)nc(O)cc2n1 + hydrogen atom, [H]", "enthalpy_of_homolysis_kcal_per_mol": 92.8}
{"bond": "O-H", "radicals_formed": "[O]c1cc2nc(C=O)nc(C(F)F)c2c(C=O)n1 + hydrogen atom, [H]", "enthalpy_of_homolysis_kcal_per_mol": 97.2}
{"bond": "C-F", "radicals_formed": "O=Cc1nc([CH]F)c2c(C=O)nc(O)cc2n1 + fluorine atom, [F]", "enthalpy_of_homolysis_kcal_per_mol": 105.9}
{"bond": "C-O", "radicals_formed": "O=Cc1nc(C(F)F)c2c(C=O)n[c]cc2n1 + hydroxyl radical, [OH]", "enthalpy_of_homolysis_kcal_per_mol": 116.6}
{"bond": "C-H", "radicals_formed": "O=Cc1nc(C(F)F)c2c(C=O)nc(O)[c]c2n1 + hydrogen atom, [H]", "enthalpy_of_homolysis_kcal_per_mol": 118.1}

### O=Cc1ncc(F)[nH]1

{"bond": "N-H", "radicals_formed": "O=CC1=NC=C(F)[N]1 + hydrogen atom, [H]", "enthalpy_of_homolysis_kcal_per_mol": 93.5}
{"bond": "C-H", "radicals_formed": "O=[C]c1ncc(F)[nH]1 + hydrogen atom, [H]", "enthalpy_of_homolysis_kcal_per_mol": 94.3}
{"bond": "C-C", "radicals_formed": "formyl radical, [CH]=O + Fc1cn[c][nH]1", "enthalpy_of_homolysis_kcal_per_mol": 105.7}
{"bond": "C-H", "radicals_formed": "O=Cc1n[c]c(F)[nH]1 + hydrogen atom, [H]", "enthalpy_of_homolysis_kcal_per_mol": 119.1}
{"bond": "C-F", "radicals_formed": "O=Cc1nc[c][nH]1 + fluorine atom, [F]", "enthalpy_of_homolysis_kcal_per_mol": 127.8}